**Geometry, computed (gas phase, Å, at the energy minimum)**

37
C7H15ClF2N4O6S2
O -2.30 -1.90 -0.13
H 1.43 3.22 -1.11
H -2.68 -0.68 1.93
O 3.58 -0.74 -2.01
C 0.47 0.65 -0.14
H 0.30 1.01 -1.15
O 2.54 1.52 -1.89
S 3.06 0.34 -1.25
Cl 2.27 -0.99 1.28
O -0.12 2.50 1.75
N 4.24 0.81 -0.25
H -3.89 -0.61 -0.52
H -1.80 1.77 0.83
O 2.24 2.12 1.19
H 0.52 4.18 -0.05
C -0.89 0.03 0.32
C -3.54 -1.61 -0.77
C -0.02 -2.12 -0.65
H 0.13 -2.55 0.35
C 1.62 -0.37 -0.30
H 1.89 -1.99 -1.45
H -2.21 1.21 -0.67
H -1.39 -0.79 -1.61
O -0.66 -0.40 1.65
F -1.71 -0.04 3.55
N -2.00 0.94 0.28
H 4.71 0.01 0.16
C -1.72 -0.79 2.42
N 1.14 -1.40 -1.14
F -1.53 -2.06 2.81
C -1.20 -1.17 -0.60
H 3.90 1.47 0.44
H -0.24 -2.92 -1.35
H -3.44 -1.70 -1.85
H -4.25 -2.35 -0.41
N 0.66 3.26 -0.45
S 0.87 2.18 0.77

Structure: CO[C@@H]1CN[C@@](Cl)(S(N)(=O)=O)[C@H](S(N)(=O)=O)[C@]1(N)OC(F)F

21
C6H11BrFNO
H 0.06 0.76 -1.68
C 2.70 1.19 0.34
C -1.86 -0.84 -0.81
F -2.76 -1.84 -1.08
N -0.58 -1.20 -1.35
H 1.34 -0.44 -1.55
C 0.53 0.26 0.35
H 2.94 0.93 -0.70
H 0.99 -0.58 0.89
H -2.20 0.07 -1.32
O 1.32 1.42 0.52
H -0.27 -2.05 -0.90
H -0.74 0.76 2.01
C 0.39 -0.13 -1.13
H -1.19 1.49 0.48
H -2.84 -0.24 1.02
C -1.85 -0.52 0.68
Br -1.42 -2.14 1.70
H 3.21 2.12 0.58
H 3.06 0.40 1.00
C -0.83 0.57 0.95

Structure: CO[C@@H]1CN[C@@H](F)[C@@H](Br)C1

21
C6H11BrFNO
H 1.88 1.40 -0.42
H -0.07 -3.47 -0.01
H -0.40 1.21 -1.63
C -0.64 0.39 -0.94
H 1.15 -0.59 -1.61
H -1.23 -2.34 -0.71
H 0.81 0.27 2.05
H 2.48 -0.02 0.44
H -1.36 -0.25 -1.46
F 0.04 2.91 0.51
C -0.26 1.72 1.18
H 0.27 -2.73 -1.59
H -0.71 1.98 2.13
C -1.28 1.01 0.28
C 0.67 -0.35 -0.65
C 1.58 0.54 0.17
Br -2.22 -0.30 1.38
H -2.06 1.71 0.00
C -0.17 -2.57 -0.60
N 0.96 1.03 1.40
O 0.52 -1.54 0.09

Structure: CO[C@@H]1CN[C@@H](F)[C@H](Br)C1

21
C6H11BrFNO
H 1.03 2.46 1.54
C 1.17 -1.31 -0.28
H -1.70 -1.71 -1.80
H -1.95 -0.46 0.36
H 0.22 1.20 -0.97
C 0.79 -0.15 0.63
C -1.42 -0.11 -0.53
H -0.39 3.52 1.60
H 0.35 -0.53 1.55
H 0.45 3.25 0.06
Br 2.45 -2.48 0.61
H 1.68 0.42 0.89
H 1.69 -0.96 -1.17
C -0.05 -2.09 -0.72
F -0.63 -2.69 0.41
H 0.22 -2.91 -1.39
C 0.14 2.79 1.00
N -0.94 -1.20 -1.37
C -0.24 0.73 -0.08
O -0.76 1.73 0.77
H -2.10 0.50 -1.11

Structure: CO[C@@H]1CN[C@H](F)[C@H](Br)C1

45
C14H22F3N3O3
C -2.59 1.92 1.71
C -1.33 1.15 1.26
N 1.07 -2.23 0.19
H 3.00 -2.95 -0.18
C 2.52 -1.99 0.01
H 0.00 -2.45 -3.07
H 4.49 -1.45 -2.23
H 3.06 -0.93 -4.25
H -2.27 4.51 1.78
H -1.63 4.50 3.44
C 0.47 -1.93 -2.23
H -2.97 2.52 0.87
O 1.02 -0.74 1.91
H -0.63 -3.06 -0.69
H 2.05 -0.16 -0.93
N -0.95 -1.33 0.95
O -1.22 1.12 -0.18
H -3.40 -1.23 1.97
C -1.60 -0.29 1.71
H -0.42 1.54 1.69
H -3.61 0.80 3.21
C 3.77 -0.65 -2.10
C 0.43 -1.38 1.05
C 1.95 -1.68 -2.42
F -0.42 1.83 -2.04
H -1.28 -0.37 2.75
H -4.59 1.01 1.75
F -0.93 3.30 -0.55
O -2.37 2.73 2.83
C -0.46 2.06 -0.74
H 2.20 0.31 -3.30
C 0.39 -2.81 -0.97
C -1.70 3.94 2.52
N -3.04 -0.40 1.53
H 0.89 -3.76 -1.18
C 2.73 -0.65 -3.26
H -0.06 -0.99 -2.08
H 2.90 -1.57 0.94
C -3.59 0.82 2.11
H 4.29 0.28 -1.87
H -0.70 3.76 2.13
F 0.80 2.06 -0.28
H 2.44 -2.65 -2.59
H -1.34 -1.41 0.03
C 2.60 -1.07 -1.19

Structure: CO[C@@H]1CN[C@@H](NC(=O)N2CC[C@H]3CC[C@@H]3C2)[C@H]1OC(F)(F)F

45
C14H22F3N3O3
O -1.59 1.23 0.23
F -0.83 3.29 -0.14
C 3.31 -0.26 -0.04
C 2.85 -1.55 -0.72
C 1.37 -2.15 1.09
F 0.58 1.69 0.04
O 0.66 -0.86 -2.20
H 3.47 -2.40 -0.41
H -3.51 -1.84 -1.01
H -1.04 1.29 -1.78
C 2.99 -0.24 1.45
C -3.29 3.45 -2.15
C -1.81 0.86 -1.14
H -3.69 4.40 -1.82
H 2.08 -2.95 1.30
N 1.48 -1.86 -0.33
H -3.70 3.21 -3.13
H -3.36 1.01 -2.58
H 0.82 -0.28 2.05
H 4.12 -2.04 2.00
C 2.46 -1.31 3.23
C 0.48 -1.31 -1.08
C 3.78 -1.11 2.45
H 2.34 -0.56 4.01
H 2.26 -2.30 3.65
C -1.84 -0.67 -1.22
H -2.21 3.52 -2.21
O -3.70 2.48 -1.19
H 2.90 -1.47 -1.80
N -3.12 -1.00 -0.61
H 3.00 0.79 1.81
H -1.76 -0.94 -2.28
H -0.89 -1.34 0.47
C -4.03 0.15 -0.71
N -0.78 -1.35 -0.53
H 0.38 -2.56 1.32
C 1.69 -0.93 1.94
H 4.38 -0.11 -0.20
C -0.62 2.11 0.46
H -4.26 0.56 0.27
F -0.55 2.32 1.77
C -3.26 1.20 -1.51
H 2.79 0.56 -0.53
H -4.97 -0.11 -1.20
H 4.61 -0.65 2.97

Structure: CO[C@@H]1CN[C@H](NC(=O)N2CC[C@@H]3CC[C@@H]3C2)[C@@H]1OC(F)(F)F